Reaction thermochemistry, calculated (gas phase, 298.15 K, ±2 kJ/mol):

reaction	type	ΔH (kJ/mol)	ΔG (kJ/mol)	log10 K
N#CC(Cl)C(=O)Cl + hydrogen chloride (Cl) -> N#CCC(=O)Cl + chlorine (ClCl)	reverse of the chlorination of a saturated carbon	77	75	-13.1
NC(=O)CCC(=O)Cl -> N#CCCC(=O)Cl + water (O)	reverse of the addition of water to the C≡N bond	83	35	-6.0
N#Cc1ccc(CC(=O)Cl)c(Cl)c1 + hydrogen chloride (Cl) -> N#Cc1ccc(CC(=O)Cl)cc1 + chlorine (ClCl)	reverse of the chlorination of the aromatic ring	120	117	-20.5
Nc1ccc(CC(=O)Cl)cc1Cl + hydrogen chloride (Cl) -> Nc1ccc(CC(=O)Cl)cc1 + chlorine (ClCl)	reverse of the chlorination of the aromatic ring	126	123	-21.5
O=C(Cl)C(Cl)B(O)O + hydrogen chloride (Cl) -> O=C(Cl)CB(O)O + chlorine (ClCl)	reverse of the chlorination of a saturated carbon	89	87	-15.3
bromomethane (CBr) + acetyl chloride (CC(=O)Cl) -> O=C(Cl)CBr + methane (C)	reverse of the exchange of groups with methane	10	16	-2.8